Geometry and vibrations of CN(C)[C@@H]1C=C1CCO, C7H13NO (calculated, isolated molecules, Å, at the energy minimum)

22
CN(C)[C@@H]1C=C1CCO C7H13NO
H -2.7563 0.0561 0.5698
H -0.4141 -0.6031 -2.2774
C -0.8038 0.7856 2.1748
H -0.3857 1.1830 -0.8438
H 1.9053 -1.2322 -2.1846
C -1.8859 -0.5974 0.5531
H -1.7993 -1.0316 -0.4414
H 2.5302 0.4090 1.5993
H -0.9003 0.0356 2.9722
C 0.4949 -0.6733 0.7701
N -0.6898 0.1745 0.8584
H 2.4405 0.4442 -2.0017
C 1.4988 -0.3637 -0.2952
H -1.6788 1.4334 2.2010
C 1.8406 -0.0541 0.9183
H 0.3206 -1.6997 1.1028
C 0.3176 0.2072 -2.3654
H 0.0788 1.3907 2.3725
C 1.6435 -0.2589 -1.7614
H -2.0481 -1.4117 1.2732
H 0.4530 0.4175 -3.4250
O -0.1617 1.3889 -1.7697

Vibrational wavenumbers, cm⁻¹: 69, 72, 124, 191, 216, 244, 263, 281, 324, 361, 392, 486, 524, 608, 716, 726, 746, 868, 880, 935, 977, 1019, 1026, 1060, 1071, 1104, 1117, 1129, 1190, 1200, 1243, 1246, 1258, 1300, 1348, 1375, 1405, 1440, 1468, 1471, 1492, 1498, 1502, 1508, 1512, 1520, 1820, 2962, 2965, 3001, 3024, 3036, 3081, 3083, 3093, 3103, 3126, 3129, 3275, 3536
Zero-point energy: 121.1 kcal/mol
Entropy at 298.15 K (vibrations below 60 cm^-1 counted as 60): 407.3 J/(mol K)
Rotational constants (GHz): 2.317, 1.294, 1.025